Geometry (calculated, isolated molecules, Å, at the energy minimum):

43
C18H20F2N2O
H 1.3435 -1.0581 -0.8082
C 0.0951 1.7448 -3.8956
H 1.1293 3.1881 -2.6712
H -0.6038 -4.8430 2.4713
C -1.9331 -1.6467 4.1201
C -2.1914 -2.9057 4.6945
N -0.1343 -0.5438 1.1060
C -0.8750 -0.4264 2.2785
C -2.3846 -0.4242 4.6683
C -0.6408 1.1513 -2.6842
H 2.9397 0.6852 -0.5699
H -0.6304 2.3545 -4.4356
H 1.8380 1.8924 -1.1572
H 0.0793 -1.5019 0.8683
H -1.9381 -5.0195 4.5847
O 0.1107 1.6379 0.4968
C 0.2950 0.4535 0.2753
C -1.1758 -1.6655 2.9265
H 3.3916 2.6809 -3.1666
C 0.9757 -0.0441 -0.9914
F -2.9086 -2.9494 5.8191
C -2.0738 0.7422 4.0212
C 2.1619 0.8644 -1.3130
H 3.7638 0.3565 -2.6994
H -0.7229 1.9045 -1.8970
H 2.1783 -0.0806 -3.2775
C -1.7328 -4.0611 4.1339
H -0.9259 -0.7211 -1.6742
H -2.9613 -0.4293 5.5805
C 2.6553 1.9628 -3.5351
H 0.2976 -0.7760 -2.9074
C -1.3199 0.7562 2.8271
H -1.0858 1.6858 2.3373
C 1.2999 2.6422 -3.6010
H 1.3901 3.3974 -4.3827
H -1.6615 0.9413 -3.0083
C 2.7256 0.6845 -2.7277
C -0.0928 -0.1554 -2.0986
H -2.4106 1.6857 4.4266
C -0.9856 -3.9478 2.9449
N -0.7115 -2.8070 2.3514
F 3.0460 1.6463 -4.8438
H 0.3838 0.9483 -4.5868
SMILES: O=C(Nc1cccc2c(F)ccnc12)[C@H]1CCCC[C@H](F)CC1

43
C18H20F2N2O
H 6.2363 0.7538 0.8064
N 2.7601 1.1639 -2.1757
H 4.6360 0.2634 2.6250
C -0.0321 0.3315 0.5580
C 4.2784 0.4503 1.6225
H -3.5172 -3.4216 1.1056
H -3.9892 -2.4501 -0.2600
H -2.2727 1.9538 0.7921
C 3.5869 1.4330 -3.1623
C 4.9877 1.4946 -3.0257
C 5.1734 0.7215 0.6218
H -5.6350 -0.5208 0.4982
C -1.5945 -1.1465 -0.6805
C 4.6822 0.9674 -0.6809
C 3.2939 0.9329 -0.9465
F -5.1837 0.5661 2.1153
H -1.4100 -1.9703 1.3121
C -3.4285 -2.4213 0.6802
C 2.8863 0.4069 1.3886
H -4.8815 -1.9746 2.2088
C -4.0929 -1.4543 1.6645
H 3.1403 1.6150 -4.1314
H -2.3747 -1.1390 -1.4443
H -0.6845 -1.4597 -1.1980
C -2.4560 0.8840 0.6895
C 5.5042 1.2593 -1.7858
H 0.8929 0.8345 -1.2068
H -1.5405 -3.1476 0.0302
C -1.9393 -2.1951 0.3833
H 2.2019 0.1926 2.1913
H -3.3676 -1.1331 2.4130
C -1.3549 0.2965 -0.1930
H -2.3451 0.4730 1.6907
H -4.4055 1.5788 0.0278
O 0.0551 0.0730 1.7454
H 5.6288 1.7181 -3.8641
C -3.8706 0.6380 0.1562
F 6.8244 1.3028 -1.5945
H -3.8384 0.1750 -0.8310
C 2.3917 0.6413 0.1244
N 1.0463 0.6254 -0.2307
C -4.7379 -0.2282 1.0493
H -1.2545 0.9160 -1.0896
SMILES: O=C(Nc1cccc2c(F)ccnc12)[C@H]1CCCC[C@@H](F)CC1